Relaxed molecules, computed positions (Å). Atoms in the order of the SMILES, hydrogens last

{"atoms": ["C", "N", "C", "C", "C", "C", "O", "C", "C", "O", "H", "H", "H", "H", "H", "H", "H", "H", "H", "H", "H", "H", "H", "H", "H"],
 "positions": [[-1.65, 0.88, 0.09], [-0.84, -0.33, 0.04], [-1.24, -1.26, 1.09], [0.61, -0.08, 0.0], [1.13, 0.94, 1.03], [0.94, 0.53, 2.46], [0.38, 1.2, 3.3], [1.05, 0.33, -1.4], [0.71, -0.7, -2.47], [-0.68, -0.8, -2.71], [-1.58, 1.4, 1.06], [-1.36, 1.56, -0.7], [-2.69, 0.6, -0.07], [-0.65, -2.17, 1.03], [-1.14, -0.85, 2.1], [-2.29, -1.53, 0.95], [1.08, -1.05, 0.22], [2.2, 1.04, 0.87], [0.67, 1.92, 0.88], [1.38, -0.45, 2.73], [0.6, 1.29, -1.68], [2.13, 0.47, -1.39], [1.12, -1.68, -2.17], [1.18, -0.42, -3.41], [-1.07, -0.85, -1.83]]}

SMILES: CN(C)[C@H](CC=O)CCO


{"atoms": ["Si", "C", "O", "C", "S", "C", "C", "C", "O", "H", "H", "H", "H", "H", "H", "H", "H", "H", "H"],
 "positions": [[-0.21, -3.15, -0.77], [0.97, -1.68, -0.8], [0.46, -0.71, 0.13], [1.15, 0.42, 0.3], [2.53, 0.81, -0.47], [0.43, 1.34, 1.25], [-0.37, 2.35, 0.47], [-1.76, 2.08, 0.1], [-1.44, 2.97, 1.18], [-0.23, -3.74, 0.58], [0.29, -4.14, -1.75], [-1.56, -2.72, -1.15], [1.98, -1.96, -0.51], [1.04, -1.22, -1.79], [-0.25, 0.76, 1.88], [1.16, 1.85, 1.87], [0.21, 3.03, -0.14], [-2.18, 2.57, -0.78], [-2.21, 1.14, 0.39]]}

SMILES: [SiH3]COC(=S)C[C@H]1CO1


{"atoms": ["C", "N", "C", "S", "N", "C", "O", "O", "H", "H", "H", "H", "H", "H"],
 "positions": [[2.09, -0.06, 1.15], [0.76, -0.02, 0.59], [0.54, -0.02, -0.72], [1.71, -0.06, -1.89], [-0.8, 0.01, -1.12], [-1.9, 0.06, -0.32], [-1.92, 0.07, 0.89], [-3.01, 0.09, -1.08], [2.67, 0.8, 0.81], [2.61, -0.96, 0.82], [2.01, -0.05, 2.23], [-0.06, 0.0, 1.2], [-0.93, 0.01, -2.11], [-3.76, 0.12, -0.46]]}

SMILES: CNC(=S)NC(=O)O